## Calculated geometry (gas phase, Å, at the energy minimum)

### C#Cc1cccc(S(N)(=O)=O)c1OC, C9H9NO3S

Rotational constants (GHz): 1.102, 0.513, 0.388

23
C#Cc1cccc(S(N)(=O)=O)c1OC C9H9NO3S
O -0.034 -0.598 1.336
C -0.566 1.216 -2.366
H -4.358 -1.751 1.066
H 1.984 2.293 1.730
C -0.218 -0.046 0.101
N 2.187 1.304 1.764
S 2.423 0.673 0.280
H 0.189 -2.329 2.360
H -0.790 -2.484 0.885
H 0.993 -2.307 0.771
H 1.507 0.769 2.290
O 3.222 1.609 -0.439
C -1.623 0.544 -1.770
H -0.705 1.701 -3.320
C -2.576 -0.736 0.095
C 0.096 -2.029 1.322
O 2.837 -0.677 0.464
H -2.590 0.507 -2.250
C -3.524 -1.277 0.610
C 0.837 0.636 -0.506
C -1.468 -0.086 -0.530
C 0.669 1.272 -1.730
H 1.507 1.796 -2.164

### C#Cc1cccc2c1CC[C@@H]2Sc1ccc[nH]1, C15H13NS

Rotational constants (GHz): 0.622, 0.413, 0.337

30
C#Cc1cccc2c1CC[C@@H]2Sc1ccc[nH]1 C15H13NS
H 2.237 -3.142 -3.147
H -2.250 -0.036 -2.555
C 1.411 2.209 0.472
H 1.241 3.099 1.063
C 2.267 1.147 -1.526
H -3.499 -1.049 1.468
H -0.739 -1.297 2.596
S -1.545 1.359 2.021
C 0.957 0.970 0.908
H 0.542 1.127 3.035
C -3.039 -0.592 0.610
C 0.191 -0.885 2.210
H 0.997 -1.173 2.886
C -2.170 0.480 0.657
H 1.175 -2.241 0.782
C -3.194 -0.954 -0.751
N -1.815 0.777 -0.637
H -3.806 -1.746 -1.144
C 1.145 -0.175 0.142
C 1.976 -1.270 -1.892
H -0.391 -1.653 0.238
C 2.113 -2.267 -2.558
H 2.445 3.239 -1.104
H -1.150 1.488 -0.886
C 2.075 2.287 -0.750
C 0.513 -1.375 0.786
C 0.148 0.654 2.135
C 1.801 -0.099 -1.090
H 2.780 1.214 -2.475
C -2.416 -0.095 -1.495

### C#Cc1cccc2c1CCCC2, C12H12

Rotational constants (GHz): 1.386, 0.898, 0.558

24
C#Cc1cccc2c1CCCC2 C12H12
H 2.037 2.086 -2.068
H -0.178 2.492 -1.188
C -1.633 0.652 2.273
H 0.954 2.819 0.106
C -0.138 -0.339 0.113
C 0.546 2.021 -0.516
C -1.590 -0.714 2.035
C -0.764 -3.816 0.556
C -0.845 -1.210 0.964
H -2.125 -1.406 2.670
H -0.955 2.579 1.630
C 0.671 -0.908 -1.027
C -0.184 1.035 0.365
C 1.640 1.370 -1.349
C -0.802 -2.623 0.740
C -0.931 1.513 1.443
C 1.079 0.142 -2.050
H 2.468 1.069 -0.701
H 1.567 -1.378 -0.611
H -0.735 -4.865 0.396
H -2.205 1.040 3.104
H 1.808 -0.283 -2.741
H 0.208 0.437 -2.643
H 0.106 -1.711 -1.500

### C#Cc1cccc2c1N[C@@H](CN)N[C@@H]2C(C)(C)C, C15H21N3

Rotational constants (GHz): 0.548, 0.395, 0.282

39
C#Cc1cccc2c1N[C@@H](CN)N[C@@H]2C(C)(C)C C15H21N3
C -0.199 2.791 2.182
H -4.061 3.926 -0.059
H 2.233 -0.653 -0.061
C 0.695 0.546 0.770
C 1.565 -2.254 1.813
C 1.431 1.069 1.823
H -0.002 1.959 -4.121
H -0.561 3.656 2.719
C -0.944 2.313 1.101
H -1.423 -2.049 0.115
H 0.433 -3.020 -1.354
C -2.146 2.958 0.684
H -2.048 1.218 -0.918
H 1.339 -1.521 2.587
H 2.086 -3.082 -0.759
H -1.202 -1.147 -1.660
C 0.990 2.179 2.543
C -0.499 1.180 0.387
H -0.415 2.369 -2.600
H 2.369 0.598 2.087
H 0.846 -4.096 -0.008
H 2.633 -2.206 1.591
H -1.898 0.574 -3.229
C -3.165 3.463 0.271
C -0.827 0.417 -3.057
N 0.745 -0.466 -1.450
H 1.350 -3.244 2.217
H 1.573 2.563 3.367
H 1.253 0.327 -1.827
H -0.926 -3.034 1.483
N -0.023 1.629 -3.168
C -0.747 -2.090 0.966
C 1.038 -3.119 -0.455
C 0.726 -2.017 0.554
N -1.229 0.689 -0.663
C 1.140 -0.644 -0.046
H -0.473 -0.303 -3.794
C -0.652 -0.202 -1.675
H -1.007 -1.279 1.647

### C#Cc1cccc2cc(CC)cc(C(=O)c3ccccc3)c12, C21H16O

Rotational constants (GHz): 0.403, 0.235, 0.183

38
C#Cc1cccc2cc(CC)cc(C(=O)c3ccccc3)c12 C21H16O
H 0.098 -0.378 2.515
C -0.335 1.469 0.815
C 1.098 -1.955 1.429
H -4.207 3.901 0.138
C 1.561 0.307 -3.089
H 2.471 -2.846 -2.243
C -2.397 2.806 0.472
C 0.432 0.209 0.509
H 1.595 0.996 -3.920
H 3.226 -2.355 3.172
H 0.069 4.311 -1.702
H 1.433 -3.867 2.303
H -5.228 2.135 -1.263
C -1.692 1.628 0.215
C 1.540 -1.437 -0.907
C 0.348 3.288 -1.765
C -4.240 1.992 -0.847
C -3.664 2.988 -0.059
O 0.092 2.262 1.629
C -3.546 0.815 -1.097
H -1.735 -0.287 -0.761
C 0.516 -0.673 1.559
H -3.993 0.040 -1.704
H -1.930 3.562 1.086
C 2.237 -2.365 3.628
C 1.044 0.749 -1.885
H 0.215 -2.903 3.119
H 2.011 -3.305 0.057
C 0.985 -0.136 -0.761
C 1.190 -2.855 2.629
C -2.273 0.631 -0.566
C 2.059 -0.999 -3.232
C 1.579 -2.322 0.200
H 2.013 -1.351 3.959
C 2.063 -1.847 -2.157
H 2.269 -3.009 4.506
C 0.642 2.118 -1.798
H 2.457 -1.317 -4.185

### C#Cc1cccc2cc(CCn3cnc(OC)n3)ncc12, C16H14N4O

Rotational constants (GHz): 0.501, 0.205, 0.175

35
C#Cc1cccc2cc(CCn3cnc(OC)n3)ncc12 C16H14N4O
C -0.668 -0.308 1.342
H 1.191 -1.345 2.866
C -3.660 0.479 -0.731
H 0.833 -4.822 -2.826
C -2.135 3.886 -0.710
C -0.241 2.342 0.881
C 2.777 -0.419 1.756
C 1.842 -2.559 -0.799
H 2.694 0.453 -0.946
H -1.801 6.093 -1.119
H -0.787 -1.367 1.533
H 3.131 0.582 1.516
C -1.955 5.060 -0.926
H 3.560 -0.961 2.283
O 1.415 -3.745 -1.234
N 2.111 -2.385 0.485
H -4.156 2.412 -1.566
N 2.028 -1.482 -1.597
C -2.772 -0.247 0.020
H -2.930 -1.301 0.203
H 1.732 0.216 3.509
H -0.051 3.394 0.708
N 0.643 1.687 1.596
C 1.174 -3.810 -2.638
C -2.343 2.494 -0.456
N 2.514 -1.087 0.501
H 0.413 -3.090 -2.932
C -1.408 1.757 0.328
C 2.443 -0.571 -0.727
H -4.534 -0.001 -1.149
C -3.449 1.852 -0.971
C 1.506 -0.339 2.598
H 2.087 -3.607 -3.194
C 0.423 0.361 1.832
C -1.627 0.382 0.566